Geometry, computed (isolated molecules, Å, at the energy minimum):

**CC(=O)[C@]12C[C@H]([N+](=O)[O-])C[C@@](Br)([N+](=O)[O-])[C@]1(C)CCCN2CCO, C14H22BrN3O6**

Rotational constants (GHz): 0.262, 0.192, 0.157

46
C14H22BrN3O6
C 1.16 2.66 -0.65
C -0.07 1.81 -0.47
O -1.17 2.32 -0.61
C 0.05 0.34 0.03
C 1.43 -0.26 -0.30
C 1.51 -0.85 -1.72
N 2.85 -0.51 -2.31
O 3.66 -1.41 -2.42
O 3.05 0.66 -2.62
C 0.43 -0.29 -2.63
C -0.96 -0.63 -2.11
Br -2.19 0.54 -3.07
N -1.37 -2.03 -2.59
O -2.52 -2.37 -2.42
O -0.48 -2.73 -3.06
C -1.07 -0.61 -0.54
C -0.79 -2.04 -0.00
C -2.47 -0.22 -0.05
C -2.51 -0.12 1.46
C -1.43 0.82 1.96
N -0.10 0.39 1.51
C 0.95 1.08 2.25
C 1.15 0.42 3.60
O 1.44 -0.96 3.44
H 1.79 2.29 -1.46
H 0.84 3.67 -0.87
H 1.78 2.67 0.25
H 2.20 0.49 -0.21
H 1.65 -1.04 0.43
H 1.51 -1.93 -1.72
H 0.52 0.79 -2.68
H 0.54 -0.67 -3.64
H -1.67 -2.66 -0.12
H 0.04 -2.54 -0.50
H -0.55 -1.97 1.05
H -2.76 0.73 -0.48
H -3.18 -0.98 -0.41
H -3.49 0.26 1.78
H -2.39 -1.10 1.93
H -1.41 0.82 3.05
H -1.64 1.85 1.64
H 0.72 2.15 2.39
H 1.89 1.01 1.72
H 0.28 0.56 4.25
H 2.01 0.87 4.10
H 0.79 -1.28 2.81

**CC(=O)[C@]12C[C@H]([N+](=O)[O-])C[C@@](Br)([N+](=O)[O-])[C@@]1(C)CCCN2CCO, C14H22BrN3O6**

Rotational constants (GHz): 0.261, 0.186, 0.158

46
C14H22BrN3O6
C -0.89 1.48 -2.36
C -0.30 1.61 -0.98
O 0.08 2.70 -0.60
C -0.18 0.38 -0.04
C 0.04 0.88 1.42
C 1.50 0.96 1.87
N 1.59 2.02 2.94
O 2.28 3.00 2.75
O 0.93 1.80 3.95
C 2.43 1.29 0.72
C 2.37 0.23 -0.37
Br 2.97 1.12 -2.00
N 3.44 -0.84 -0.09
O 3.80 -0.95 1.07
O 3.79 -1.55 -1.01
C 1.00 -0.55 -0.52
C 0.81 -1.06 -1.95
C 0.99 -1.80 0.40
C -0.35 -2.53 0.34
C -1.49 -1.59 0.66
N -1.46 -0.37 -0.13
C -2.61 0.48 0.22
C -3.90 -0.11 -0.32
O -3.78 -0.42 -1.70
H -0.12 1.73 -3.08
H -1.68 2.24 -2.46
H -1.30 0.51 -2.57
H -0.50 0.25 2.11
H -0.38 1.88 1.49
H 1.82 0.06 2.38
H 2.11 2.24 0.29
H 3.45 1.40 1.05
H 1.57 -1.82 -2.17
H -0.17 -1.51 -2.06
H 0.90 -0.28 -2.69
H 1.20 -1.54 1.43
H 1.78 -2.49 0.08
H -0.34 -3.34 1.06
H -0.49 -2.97 -0.64
H -2.44 -2.09 0.46
H -1.49 -1.37 1.74
H -2.70 0.62 1.31
H -2.47 1.47 -0.22
H -4.20 -0.99 0.25
H -4.69 0.63 -0.22
H -2.90 -0.79 -1.80